**Computed loss of hydrogen bromide by substituent (gas phase, 298.15 K, from a machine-learned potential, ±2 kJ/mol)**

| substituent | molecule | product | reaction enthalpy (kJ/mol) |
| --- | --- | --- | --- |
| methylthio | CSCCCBr | C=CCSC + Br | 69 |
| methyl | CCCCBr | C=CCC + Br | 72 |
| allyl | C=CCCCCBr | C=CCCC=C + Br | 73 |
| 2-oxopropyl | CC(=O)CCCCBr | C=CCCC(C)=O + Br | 73 |
| methylsulfinyl | CS(=O)CCCBr | C=CCS(C)=O + Br | 73 |
| amino | NCCCBr | C=CCN + Br | 74 |
| trifluoromethoxy | FC(F)(F)OCCCBr | C=CCOC(F)(F)F + Br | 78 |
| acetyl | CC(=O)CCCBr | C=CCC(C)=O + Br | 80 |